**Proton affinities (computed, isolated molecules, 298.15 K, from a machine-learned potential, ±1.9 kJ/mol)**

CS(=O)C(=N)CCN:

ion formed: atom; proton affinity (kJ/mol)
CS(=O)C(=N)CC[NH3+]: N; 948
CS(=O)C(=[NH2+])CCN: N; 945

CS(=O)CC(=N)c1ccc(C(F)(F)F)cc1:

CS(=O)CC(=[NH2+])c1ccc(C(F)(F)F)cc1: N; 946
CS(=[OH+])CC(=N)c1ccc(C(F)(F)F)cc1: O; 928

CSC(=N)CB(O)O:

CSC(=[NH2+])CB(O)O: N; 950
C[SH+]C(=N)CB(O)O: S; 826